Bond lengths and angles (calculated, gas phase, atoms numbered as in the SMILES, hydrogens last):

OC[C@H]1CC[C@H](OC(F)(F)F)CC[C@H](CNc2ccccc2)N1:

bond: length (Å)
O1-C2: 1.419
C2-C3: 1.518
C3-C4: 1.536
C4-C5: 1.532
C5-C6: 1.519
C6-O7: 1.458
O7-C8: 1.331
C8-F9: 1.342
C8-F10: 1.321
C8-F11: 1.342
C6-C12: 1.522
C12-C13: 1.531
C13-C14: 1.536
C14-C15: 1.528
C15-N16: 1.442
N16-C17: 1.388
C17:C18: 1.403
C18:C19: 1.384
C19:C20: 1.394
C20:C21: 1.387
C21:C22: 1.393
C14-N23: 1.458
N23-C3: 1.453
C22:C17: 1.398

angle: value (degrees)
O1-C2-C3: 108.6
C2-C3-C4: 109.9
C2-C3-N23: 110.4
C4-C3-N23: 115.5
C3-C4-C5: 111.9
C4-C5-C6: 114.4
C5-C6-O7: 105.4
C5-C6-C12: 117.3
O7-C6-C12: 108.0
C6-O7-C8: 115.7
O7-C8-F9: 112.7
O7-C8-F10: 108.7
O7-C8-F11: 113.0
F9-C8-F10: 108.1

OC[C@H]1CC[C@H](OC(F)(F)F)CC[C@@H](CNc2ccccc2)N1:

bond: length (Å)
O1-C2: 1.423
C2-C3: 1.517
C3-C4: 1.532
C4-C5: 1.533
C5-C6: 1.520
C6-O7: 1.463
O7-C8: 1.328
C8-F9: 1.342
C8-F10: 1.343
C8-F11: 1.323
C6-C12: 1.520
C12-C13: 1.533
C13-C14: 1.532
C14-C15: 1.533
C15-N16: 1.447
N16-C17: 1.392
C17:C18: 1.398
C18:C19: 1.391
C19:C20: 1.389
C20:C21: 1.392
C21:C22: 1.386
C14-N23: 1.455
N23-C3: 1.457
C22:C17: 1.400

angle: value (degrees)
O1-C2-C3: 108.1
C2-C3-C4: 109.3
C2-C3-N23: 107.7
C4-C3-N23: 113.1
C3-C4-C5: 114.3
C4-C5-C6: 115.6
C5-C6-O7: 107.8
C5-C6-C12: 118.4
O7-C6-C12: 107.0
C6-O7-C8: 115.6
O7-C8-F9: 112.9
O7-C8-F10: 113.0
O7-C8-F11: 108.8
F9-C8-F10: 106.0

OC[C@H]1CC[C@@H](OC(F)(F)F)CC[C@@H](CNc2ccccc2)N1:

bond: length (Å)
O1-C2: 1.420
C2-C3: 1.526
C3-C4: 1.532
C4-C5: 1.534
C5-C6: 1.519
C6-O7: 1.460
O7-C8: 1.328
C8-F9: 1.343
C8-F10: 1.343
C8-F11: 1.322
C6-C12: 1.519
C12-C13: 1.533
C13-C14: 1.531
C14-C15: 1.532
C15-N16: 1.451
N16-C17: 1.391
C17:C18: 1.402
C18:C19: 1.385
C19:C20: 1.393
C20:C21: 1.388
C21:C22: 1.393
C14-N23: 1.453
N23-C3: 1.453
C22:C17: 1.400

angle: value (degrees)
O1-C2-C3: 112.3
C2-C3-C4: 108.8
C2-C3-N23: 107.4
C4-C3-N23: 113.3
C3-C4-C5: 114.4
C4-C5-C6: 114.3
C5-C6-O7: 106.2
C5-C6-C12: 117.8
O7-C6-C12: 105.9
C6-O7-C8: 115.6
O7-C8-F9: 112.9
O7-C8-F10: 112.9
O7-C8-F11: 108.9
F9-C8-F10: 105.9

OC[C@H]1CC[C@@H](OCc2ccccn2)Nc2ccsc21:

bond: length (Å)
O1-C2: 1.417
C2-C3: 1.530
C3-C4: 1.527
C4-C5: 1.522
C5-C6: 1.517
C6-O7: 1.426
O7-C8: 1.413
C8-C9: 1.509
C9:C10: 1.395
C10:C11: 1.384
C11:C12: 1.391
C12:C13: 1.386
C13:N14: 1.339
C6-N15: 1.437
N15-C16: 1.401
C16:C17: 1.431
C17:C18: 1.357
C18:S19: 1.707
S19:C20: 1.738
C20-C3: 1.509
N14:C9: 1.334
C20:C16: 1.374

angle: value (degrees)
O1-C2-C3: 113.3
C2-C3-C4: 109.0
C2-C3-C20: 111.4
C4-C3-C20: 114.2
C3-C4-C5: 115.6
C4-C5-C6: 114.7
C5-C6-O7: 105.8
C5-C6-N15: 113.8
O7-C6-N15: 115.2
C6-O7-C8: 114.0
O7-C8-C9: 112.8
C8-C9-C10: 120.3
C8-C9-N14: 116.5
C10-C9-N14: 123.2

OC[C@H]1CC[C@H](S)S[C@@H]1/C=N/O:

bond: length (Å)
O1-C2: 1.417
C2-C3: 1.531
C3-C4: 1.526
C4-C5: 1.526
C5-C6: 1.520
C6-S7: 1.809
C6-S8: 1.810
S8-C9: 1.820
C9-C10: 1.492
C10=N11: 1.274
N11-O12: 1.398
C9-C3: 1.535

angle: value (degrees)
O1-C2-C3: 113.0
C2-C3-C4: 111.0
C2-C3-C9: 110.3
C4-C3-C9: 110.6
C3-C4-C5: 114.1
C4-C5-C6: 112.0
C5-C6-S7: 108.9
C5-C6-S8: 111.8
S7-C6-S8: 108.6
C6-S8-C9: 97.3
S8-C9-C10: 107.6
S8-C9-C3: 111.8
C10-C9-C3: 112.0
C9-C10-N11: 118.2

OC[C@H]1CC[C@H](S)S[C@@H]1/C=N\O:

bond: length (Å)
O1-C2: 1.415
C2-C3: 1.530
C3-C4: 1.528
C4-C5: 1.524
C5-C6: 1.518
C6-S7: 1.807
C6-S8: 1.809
S8-C9: 1.826
C9-C10: 1.497
C10=N11: 1.277
N11-O12: 1.407
C9-C3: 1.535

angle: value (degrees)
O1-C2-C3: 114.1
C2-C3-C4: 108.7
C2-C3-C9: 111.7
C4-C3-C9: 110.2
C3-C4-C5: 114.4
C4-C5-C6: 112.5
C5-C6-S7: 113.1
C5-C6-S8: 112.1
S7-C6-S8: 108.0
C6-S8-C9: 99.2
S8-C9-C10: 104.5
S8-C9-C3: 112.5
C10-C9-C3: 113.4
C9-C10-N11: 127.2